Calculated geometry (isolated molecules, Å, at the energy minimum):

C=C[C@H](OC/C=C/NC(C)=O)c1ccco1, C12H15NO3:

31
C=C[C@H](OC/C=C/NC(C)=O)c1ccco1
H -1.8397 1.8527 2.0765
C 2.8987 -2.5210 1.1386
O -2.6914 2.7453 -0.9468
C -3.5298 3.4983 -0.1880
H -0.5067 2.2781 -2.4853
O 3.6867 -1.8390 0.5158
C 1.3037 1.8646 -1.4915
N 1.5613 -2.5609 0.8285
H 1.7702 -1.3383 -0.8299
H 2.4981 -3.6002 2.9803
H 1.9292 2.3892 -2.1992
H -4.2001 4.1409 -0.7275
O -1.6324 0.0405 -1.3256
C -2.2789 2.2885 1.1966
H 0.9509 -3.1257 1.3915
C -0.0184 1.8092 -1.6395
C -0.9246 1.0964 -0.6763
H 4.1421 -2.9430 2.8031
H 0.0407 -0.6888 -2.3229
H -1.0046 -2.3217 0.0827
C -0.7946 -1.0449 -1.7134
C 1.0232 -1.8556 -0.2441
C -0.2773 -1.8134 -0.5415
H -1.4319 -1.6698 -2.3364
H 3.6532 -4.3615 1.8788
C -1.9360 2.0089 -0.0858
H -3.8466 3.7275 1.9481
H -0.3274 0.6963 0.1494
C -3.3243 3.2647 1.1303
H 1.7949 1.3921 -0.6497
C 3.3117 -3.4095 2.2832

Rotational constants (GHz): 1.024, 0.213, 0.208

C=C[C@H](OC/C=C\NC(C)=O)c1ccco1, C12H15NO3:

31
C=C[C@H](OC/C=C\NC(C)=O)c1ccco1
C 1.9995 -2.3276 -0.1316
H 0.6273 2.4330 3.0219
H 1.3176 -0.7728 -2.9528
C -0.0177 2.5950 1.0535
O 0.4529 -1.0381 -1.0906
H 0.3279 -2.1083 2.0441
C -0.1458 -1.5999 1.1933
C -1.4469 -2.2816 0.8754
H -1.3545 -3.3211 0.5850
C 0.4380 1.9008 2.1026
C -2.6363 -1.6885 0.9167
C -0.6812 2.7784 -1.2625
C -1.0306 1.9842 -2.4962
H -3.5308 -2.2389 0.6653
H -0.2979 2.2096 -3.2691
H -0.1841 3.6607 1.0906
N -0.3221 2.0248 -0.1756
O -0.4088 -0.2498 1.5161
C 2.4152 -2.0327 -1.4717
C 0.7218 0.4329 2.0581
C 0.8083 -1.7046 0.0458
H -0.3697 1.0199 -0.2347
H 2.5194 -2.9170 0.6032
H -1.0510 0.9115 -2.3166
H 0.9336 0.0452 3.0583
O -0.7060 3.9934 -1.2401
H -2.0021 2.3148 -2.8551
H 3.3133 -2.3547 -1.9674
H -2.7341 -0.6521 1.2028
H 1.5976 0.2305 1.4292
C 1.4471 -1.2471 -1.9978

Rotational constants (GHz): 0.655, 0.393, 0.338

C=C[C@H](OC/C=C\NC(C)=O)c1cccs1, C12H15NO2S:

31
C=C[C@H](OC/C=C\NC(C)=O)c1cccs1
C -2.1906 0.5610 -0.2192
C -0.7495 0.1073 3.6683
C -2.7790 1.4321 -1.1770
C -0.9880 1.0178 0.2437
O 1.2417 0.6788 0.9082
H -0.2696 1.9668 2.8003
H 0.9225 0.3600 -3.4704
H 2.0550 -0.2215 2.5865
H -0.1947 -0.8063 -4.2151
C 2.1326 -1.6013 0.9543
H 1.7005 -2.9807 -0.5915
C 0.1541 -0.3879 -3.2775
C -0.3871 0.8981 2.6604
C -0.1072 0.3867 1.2783
H -2.6331 -0.3664 0.1134
H 1.1950 -0.0927 -0.9932
H -0.9480 0.5026 4.6538
H 3.1606 0.2567 1.3000
C 1.7150 -1.9503 -0.2697
H -3.7229 1.2470 -1.6654
H -0.8663 -0.9593 3.5253
C 0.6994 -1.5003 -2.4196
S -0.5648 2.5131 -0.4944
H 2.4723 -2.3953 1.6043
H -0.2728 -0.6957 1.2519
O 0.6584 -2.6737 -2.7314
C 2.1928 -0.2037 1.5019
C -2.0045 2.5300 -1.4218
H -0.6721 0.1074 -2.7645
H -2.1958 3.3395 -2.1056
N 1.2459 -1.0699 -1.2343

Rotational constants (GHz): 0.526, 0.458, 0.295

C=C[C@H](OC/C=C\O)C1CC1, C9H14O2:

25
C=C[C@H](OC/C=C\O)C1CC1
H 0.8470 -2.1625 -0.0968
H -0.3530 0.8290 1.0227
O 1.5265 -2.8541 -0.0845
H 1.9062 0.5582 0.9779
H 3.5364 -2.9269 -0.2955
C -0.3473 2.9831 -0.4306
C -2.1457 -1.1808 0.9006
H -0.4653 1.5544 -1.9681
C 2.7196 -2.2267 -0.1962
H -2.7851 0.9017 1.3464
C -1.7123 -0.2611 -0.2032
C 2.9439 -0.9086 -0.1980
H 2.1368 1.0048 -0.7115
O 0.6263 -0.3621 -0.3482
H -1.5206 -1.2220 1.7806
H 3.9698 -0.5855 -0.2991
H -1.9033 -0.5823 -1.2184
C -0.4150 1.7398 -0.9005
C 1.9146 0.1648 -0.0480
C -2.9005 0.0934 0.6390
H -0.3544 3.8390 -1.0897
H -0.2895 3.1745 0.6333
H -2.6123 -2.1147 0.6296
H -3.8770 0.0229 0.1864
C -0.4456 0.5215 -0.0282

Rotational constants (GHz): 1.493, 0.737, 0.520

C=C[C@H](OC/C=C\O)P(C)C, C8H15O2P:

26
C=C[C@H](OC/C=C\O)P(C)C
P -1.8174 0.7587 0.0548
C -2.3123 1.5740 -1.5139
H -3.1577 2.2303 -1.3101
H -1.9415 2.8532 1.2602
H 2.2833 -2.0334 3.6858
H 3.4773 -1.3847 1.7405
C -0.1218 -1.0483 -2.7815
C -0.4374 -1.0982 -1.4879
C -0.2067 0.0228 -0.5278
H -1.5025 2.1670 -1.9426
H -0.0010 -1.2610 2.2513
H -0.9191 -1.9765 -1.0716
H -0.5937 1.8656 1.8288
H -0.3434 -1.8697 -3.4474
H 0.3624 -0.1784 -3.2066
H -0.4411 2.7819 0.3136
H 1.8667 -1.5372 -0.3411
O 0.4088 -1.6469 3.0384
H 2.3559 0.1000 0.0994
H 0.4001 0.8069 -1.0023
O 0.4437 -0.4212 0.6588
H -2.6307 0.8269 -2.2381
C 1.8065 -0.7817 0.4502
C -1.1238 2.2074 0.9421
C 1.7443 -1.6652 2.8249
C 2.4008 -1.2923 1.7220

Rotational constants (GHz): 1.333, 0.588, 0.465

C=C[C@H](OC/C=C\O)[N+](=O)[O-], C6H9NO4:

20
C=C[C@H](OC/C=C\O)[N+](=O)[O-]
H 3.2823 0.4007 -0.6383
H 0.0668 -0.3457 -1.9823
H -2.5930 0.2021 2.0467
C -1.7691 0.6316 1.4941
H 1.9403 -0.6447 1.0828
H 1.1098 -1.5629 -0.1869
O -2.1774 -2.1794 0.8246
H -2.4713 2.6017 1.5660
C 1.4262 -0.5625 0.1246
C 2.2913 0.0718 -0.9069
N -1.4704 -1.4123 0.2003
H 2.5176 0.7302 -2.9017
C -1.6963 1.9312 1.2270
O 0.6722 -0.0392 -2.6736
O -1.3199 -1.4061 -1.0103
C -0.7244 -0.3418 1.0471
C 1.8756 0.2726 -2.1628
H -0.3381 -0.9396 1.8772
H -0.8672 2.3409 0.6702
O 0.2449 0.2515 0.3023

Rotational constants (GHz): 1.600, 0.789, 0.665